Isomers, calculated (isolated molecules, 298.15 K):

C13H8N4 (±0.03 eV)

isomer,enthalpy above the lowest of these (eV)
N#CCc1nccc(-c2ccc(C#N)cc2)n1,0.000
C(#Cc1c[nH]cn1)c1ccc2cnncc2c1,2.049

C17H22O2S (±0.013 eV)

isomer,enthalpy above the lowest of these (eV)
O=S(=O)([C@H]1[C@@H]2CCCC[C@@H]21)[C@@H]1CCCc2ccccc21,0.000
O=S(=O)([C@@H]1[C@@H]2CCCC[C@@H]21)[C@@H]1CCCc2ccccc21,0.282
O=S(=O)(C1[C@@H]2CCCC[C@@H]12)[C@H]1CCCc2ccccc21,1.360

C13H19ClOS2 (±0.012 eV)

isomer,enthalpy above the lowest of these (eV)
C#C[C@@H]1SCC[C@@H]2[C@H](C)CO[C@@H](Cl)C[C@]12SC,0.000
C#C[C@@H]1SCC[C@@H]2[C@@H](C)CO[C@@H](Cl)C[C@@]12SC,0.024
C#C[C@@H]1SCC[C@@H]2[C@@H](C)CO[C@H](Cl)C[C@]12SC,0.041
C#C[C@@H]1SCC[C@@H]2[C@H](C)CO[C@@H](Cl)C[C@@]12SC,0.229

C8H11NO2 (±0.009 eV)

isomer,enthalpy above the lowest of these (eV)
C#CCC/C(O)=C/NC(C)=O,0.000
C#CCC/C(O)=C\NC(C)=O,0.197

C6H14O3 (±0.008 eV)

isomer,enthalpy above the lowest of these (eV)
CC[C@@H](O)[C@@H](O)COC,0.000
CC[C@@H](O)[C@H](O)COC,0.016

C12H20BrFS (±0.011 eV)

isomer,enthalpy above the lowest of these (eV)
CC(C)(C)[C@@H]1CS[C@@H]2[C@@H](Br)CCC[C@]21F,0.000
CC(C)(C)[C@@H]1CS[C@@H]2[C@H](Br)CCC[C@@]21F,0.025
CC(C)(C)[C@@H]1CS[C@@H]2[C@H](Br)CCC[C@]21F,0.190
CC(C)(C)[C@@H]1CS[C@H]2[C@@H](Br)CCC[C@@]21F,0.318

C8H8O2 (±0.02 eV)

isomer,enthalpy above the lowest of these (eV)
CC(=O)/C=C/c1ccco1,0.000
O/C=C\Oc1ccccc1,0.034
C#CCC#CCOC(C)=O,2.366
C#CCC#CCC(=O)OC,2.432
Cc1ccc(/C=[O+]\[O-])cc1,2.989
[O-]/[O+]=C\Cc1ccccc1,3.181

C10H15N2O3PS2 (±0.012 eV)

isomer,enthalpy above the lowest of these (eV)
CN(c1ccno1)[C@@H](C(=O)O)[P@](C)[C@H]1CSCS1,0.000
CN(c1ccno1)[C@@H](C(=O)O)[P@@](C)[C@@H]1CSCS1,0.025
CN(c1ccno1)[C@@H](C(=O)O)[P@](C)[C@@H]1CSCS1,0.051
CN(c1ccno1)[C@@H](C(=O)O)[P@@](C)[C@H]1CSCS1,0.062